# Isomers (computed, gas phase, 298.15 K, ±0.2 kcal/mol)

## C11H13NO

isomer                   ΔH relative to the lowest isomer listed (kcal/mol)
C/C=C\c1cc(N)ccc1C(C)=O  1.5
C/C=C/c1cc(N)ccc1C(C)=O  0.0

## C12H18BN3O4

isomer                                        ΔH relative to the lowest isomer listed (kcal/mol)
CO[C@@H](c1nncc2c1C[C@H]2B(O)O)[C@@H]1NCCCO1  3.7
CO[C@@H](c1nncc2c1C[C@@H]2B(O)O)[C@H]1NCCCO1  1.8
CO[C@@H](c1nncc2c1C[C@H]2B(O)O)[C@H]1NCCCO1   0.0

## C6H11NO2

isomer                 ΔH relative to the lowest isomer listed (kcal/mol)
C/N=C(/C[C@@H]1CO1)OC  3.6
C/N=C(\C[C@@H]1CO1)OC  0.0

## C14H15NO2

isomer                        ΔH relative to the lowest isomer listed (kcal/mol)
C/N=C(\Cc1ccc(OC)cc1)c1ccco1  0.1
C/N=C(/Cc1ccc(OC)cc1)c1ccco1  0.0

## C7H13ClN2S

isomer                                 ΔH relative to the lowest isomer listed (kcal/mol)
NN[C@@H]1C[C@@H]2[C@@H](Cl)CC[C@H]2S1  6.4
NN[C@@H]1C[C@@H]2[C@H](Cl)CC[C@@H]2S1  1.8
NN[C@@H]1C[C@H]2[C@H](CC[C@@H]2Cl)S1   1.0
NN[C@@H]1C[C@H]2[C@@H](Cl)CC[C@H]2S1   0.0

## C13H13NO2

isomer                               ΔH relative to the lowest isomer listed (kcal/mol)
C=CC/C=C\C=C/c1ccc([N+](=O)[O-])cc1  3.7
C=CC/C=C/C=C\c1ccc([N+](=O)[O-])cc1  2.4
C=CC/C=C\C=C\c1ccc([N+](=O)[O-])cc1  1.2
C=CC/C=C/C=C/c1ccc([N+](=O)[O-])cc1  0.0

## C5H9B2N5O5

isomer                          ΔH relative to the lowest isomer listed (kcal/mol)
Nc1cc(NB(O)OB(O)O)c(/C=N\O)nn1  7.4
Nc1cc(NB(O)OB(O)O)c(/C=N/O)nn1  0.0

## C11H14N2O

isomer                    ΔH relative to the lowest isomer listed (kcal/mol)
CC/C=N\C(=O)Cc1ccc(N)cc1  0.0
CC/C=N/C(=O)Cc1ccc(N)cc1  0.0